## Vibrations of C=Cc1cnc(C(C)C)cn1, C9H12N2 (calculated, isolated molecules, harmonic)

Vibrational wavenumbers, cm⁻¹: 36, 69, 112, 159, 212, 229, 231, 267, 307, 381, 418, 429, 470, 549, 607, 651, 683, 716, 824, 853, 916, 931, 937, 958, 958, 979, 1014, 1049, 1052, 1089, 1138, 1176, 1200, 1241, 1272, 1320, 1328, 1342, 1347, 1399, 1406, 1417, 1453, 1493, 1499, 1508, 1514, 1530, 1567, 1618, 1682, 3037, 3038, 3040, 3114, 3116, 3122, 3126, 3158, 3164, 3167, 3172, 3258
Zero-point energy: 121.6 kcal/mol
Entropy at 298.15 K (vibrations below 60 cm^-1 counted as 60): 425.0 J/(mol K)
Rotational constants (GHz): 3.300, 0.575, 0.547